Geometry, calculated (isolated molecules, Å, at the energy minimum)

C=C[C@H](O/C=C/[Si](C)(C)C)C(C)=O, C10H18O2Si:

31
C=C[C@H](O/C=C/[Si](C)(C)C)C(C)=O C10H18O2Si
H -1.6114 3.1575 0.6174
O -2.7123 -1.8095 0.8649
C 0.5399 -4.4937 -0.0114
Si 0.3332 2.2913 -0.6493
H -1.3355 2.6960 -2.4347
C -0.5302 3.2950 0.6686
H 1.9065 -0.1806 -0.1056
H 0.4968 -5.5720 -0.0458
C -0.6115 -2.2705 -0.1369
C -0.5624 -3.7688 -0.1813
C -0.0851 0.4963 -0.4200
H 0.2341 2.2884 -3.1250
C -1.5172 -1.8791 1.0386
H 2.5624 2.2157 0.4558
C 0.8556 -0.4267 -0.1848
H -0.3092 -0.7257 2.3491
H -1.5236 -4.2404 -0.3432
C -0.8575 -1.6677 2.3700
H -0.3249 4.3600 0.5488
C 2.1825 2.5246 -0.5191
H -1.6164 -1.6342 3.1452
H 2.7137 1.9589 -1.2859
H 2.4358 3.5775 -0.6519
H 1.4988 -4.0249 0.1509
C -0.2602 2.8483 -2.3303
O 0.7001 -1.7661 -0.0007
H -1.0775 -1.8865 -1.0482
H -0.0578 3.9090 -2.4872
H -0.2040 2.9989 1.6664
H -1.1253 0.1900 -0.4797
H -0.1372 -2.4611 2.5652

Rotational constants (GHz): 1.175, 0.339, 0.310

C=C[C@H](O/C=C\[Si](C)(C)C)C(C)=O, C10H18O2Si:

31
C=C[C@H](O/C=C\[Si](C)(C)C)C(C)=O C10H18O2Si
Si -1.6397 -1.2693 0.4379
C -3.3016 -1.7974 1.1058
H -1.0014 -3.3713 -0.7139
H 3.9394 1.2645 -0.9897
H -3.1929 -2.3474 2.0417
H -0.3515 2.5363 0.0173
H -3.9428 -0.9357 1.2965
C 2.6975 -0.2777 -1.7066
H 1.7877 -0.8457 -1.5802
C 3.0279 0.6947 -0.8605
H -2.4635 0.6012 -0.9716
H -3.8178 -2.4464 0.3967
H -1.2799 -0.0604 2.7060
C 0.3598 0.3953 1.5779
H 0.4267 -2.4708 -0.1893
H 0.8415 1.0026 2.3393
C 1.7803 2.5839 0.0753
H -2.3864 -0.9021 -1.8926
H 3.3439 -0.5272 -2.5347
C -0.5825 -2.7706 0.0953
O 2.5274 3.4670 0.4280
H -0.5040 -3.4043 0.9794
H 2.7845 1.0970 1.2219
O 1.0682 0.2667 0.4162
C 2.1887 1.1217 0.3046
C -1.8718 -0.2991 -1.1423
H -0.9081 0.0028 -1.5533
H 0.3984 3.8752 -0.8906
C -0.8207 -0.2077 1.7353
H 0.4156 2.1991 -1.5200
C 0.4772 2.8248 -0.6300

Rotational constants (GHz): 1.179, 0.387, 0.351

CC(C)c1ccc(Cl)o1, C7H9ClO:

18
CC(C)c1ccc(Cl)o1 C7H9ClO
C 0.4145 1.0210 0.0502
C 0.1823 1.5405 -1.3683
H -0.8727 1.7447 -1.5445
Cl -0.8238 -3.7589 -0.8812
C 1.9002 0.7637 0.3005
H 0.7458 2.4581 -1.5338
H -2.5132 -2.4563 1.4302
H 2.2717 0.0052 -0.3878
H 2.4746 1.6762 0.1444
C -0.9564 -2.2762 -0.0683
H 0.5128 0.8019 -2.0983
H -1.8078 0.1644 1.9142
C -1.7627 -1.8671 0.9369
H 2.0728 0.4146 1.3173
H 0.0596 1.7683 0.7632
O -0.1161 -1.2951 -0.4702
C -1.3881 -0.5036 1.1831
C -0.3935 -0.2013 0.3125

Rotational constants (GHz): 2.769, 0.800, 0.715

CC(=O)/C=N\OC(C)=O, C5H7NO3:

16
CC(=O)/C=N\OC(C)=O C5H7NO3
C 1.8683 0.1959 0.5322
H -1.9599 -2.7166 -1.1294
O -3.2886 -0.6349 -0.8480
H -0.4611 -1.7911 -1.4490
H 1.5144 1.9479 1.6989
C 2.1513 1.6232 0.8803
O 0.5807 -0.1304 0.1417
H -2.1680 1.4692 -0.2520
N -0.2908 0.9618 0.1251
H -0.8691 -2.2106 0.1927
C -2.0938 -0.6735 -0.6367
C -1.2981 -1.9355 -0.7692
H 1.9383 2.2706 0.0338
O 2.6529 -0.7033 0.5582
H 3.1965 1.6884 1.1593
C -1.4732 0.6390 -0.2380

Rotational constants (GHz): 4.037, 0.864, 0.719

N#CCC[C@H](CC=O)[C@@H]1CO1, C8H11NO2:

22
N#CCC[C@H](CC=O)[C@@H]1CO1 C8H11NO2
C 1.0143 2.3139 1.1527
H 0.0756 -3.8731 -0.6960
H -2.2548 2.4354 0.1173
H 1.2410 -0.2989 1.4249
H -1.2233 0.6166 1.4038
H -0.1176 -0.2235 -1.3061
C 1.2228 -0.0379 0.3638
O -1.4717 -2.4148 -0.7481
H 1.9651 -0.6690 -0.1275
H -2.2447 -0.0989 0.1758
H 0.2801 -2.5397 -1.9457
C 1.6772 1.4189 0.2045
C -0.1475 -0.3792 -0.2252
H -0.4176 -2.1519 1.0606
N 0.4654 2.9818 1.9207
C -1.5061 1.7758 -0.3508
C -0.4155 -1.8401 0.0190
O -0.9303 2.1192 -1.3564
H 1.4748 1.7796 -0.8034
C -1.3065 0.4468 0.3274
H 2.7495 1.4923 0.3823
C -0.1303 -2.8534 -0.9937

Rotational constants (GHz): 1.902, 0.706, 0.605

CN(/C=C/C(F)F)CC=O, C6H9F2NO:

19
CN(/C=C/C(F)F)CC=O C6H9F2NO
H 0.8766 -2.1170 -0.4979
H -0.5538 1.4554 -1.9047
C 1.6858 0.8485 2.3124
H 1.1079 -1.1090 1.5314
H -0.4347 -2.0935 -1.6791
N 0.0494 -0.2458 -0.8726
C -2.3084 0.4647 -1.2463
F 1.1215 0.6612 3.5421
H -0.8053 -1.9453 0.0509
H -0.8802 -0.0531 -2.7256
C -0.8766 0.4234 -1.7406
C 0.5585 0.4575 0.1885
O -2.6654 0.0121 -0.1897
H -3.0262 0.9473 -1.9361
C 1.0883 -0.0522 1.3111
C -0.0925 -1.6797 -0.7332
F 3.0191 0.5891 2.4841
H 0.5495 1.5330 0.0482
H 1.5865 1.9033 2.0570

Rotational constants (GHz): 2.570, 0.580, 0.536